Computed electron affinities of radicals (gas phase, 298.15 K, machine-learned potential, ±2 kJ/mol)

radical: anion | electron affinity (kJ/mol)
CC(=O)[CH]C(=CC(=O)O)C1CC1: CC(=O)[CH-]C(=CC(=O)O)C1CC1 | 280
CC(=O)CC(=CC([O])=O)C1CC1: CC(=O)CC(=CC(=O)[O-])C1CC1 | 359